Enthalpies of homolysis, calculated (isolated molecules, 298.15 K, from a machine-learned potential, ±2 kJ/mol)

CCOC(=O)c1cccc(C#N)c1

| bond | radicals formed | enthalpy of homolysis (kJ/mol) |
| --- | --- | --- |
| C-C | CCOC(=O)c1c[c]ccc1 + [C]#N | 557.5 |
| C-H | CCOC(=O)c1[c]c(C#N)ccc1 + hydrogen atom, [H] | 483.6 |
| C-H | CCOC(=O)c1cc[c]c(C#N)c1 + hydrogen atom, [H] | 479.8 |
| C-H | CCOC(=O)c1[c]ccc(C#N)c1 + hydrogen atom, [H] | 478.9 |
| C-H | CCOC(=O)c1c[c]cc(C#N)c1 + hydrogen atom, [H] | 475.6 |
| C-C | CCO[C]=O + N#Cc1c[c]ccc1 | 449.5 |
| C-H | [CH2]COC(=O)c1cccc(C#N)c1 + hydrogen atom, [H] | 431.2 |
| C-O | CC[O] + N#Cc1cccc([C]=O)c1 | 426.1 |
| C-H | C[CH]OC(=O)c1cccc(C#N)c1 + hydrogen atom, [H] | 409.5 |
| C-O | ethyl radical, [CH2]C + N#Cc1cccc(C([O])=O)c1 | 382.0 |
| C-C | methyl radical, [CH3] + [CH2]OC(=O)c1cccc(C#N)c1 | 379.3 |

CC(=O)NC1CCCC(C(C)C)O1

| bond | radicals formed | enthalpy of homolysis (kJ/mol) |
| --- | --- | --- |
| N-H | CC(=O)[N]C1CCCC(C(C)C)O1 + hydrogen atom, [H] | 453.8 |
| C-H | [CH2]C(C)C1CCCC(NC(C)=O)O1 + hydrogen atom, [H] | 425.9 |
| C-H | CC(=O)NC1[CH]CCC(C(C)C)O1 + hydrogen atom, [H] | 422.3 |
| C-H | CC(=O)NC1CC[CH]C(C(C)C)O1 + hydrogen atom, [H] | 420.3 |
| C-H | [CH2]C(=O)NC1CCCC(C(C)C)O1 + hydrogen atom, [H] | 414.2 |
| C-H | CC(=O)NC1C[CH]CC(C(C)C)O1 + hydrogen atom, [H] | 413.4 |
| C-H | C[C](C)C1CCCC(NC(C)=O)O1 + hydrogen atom, [H] | 410.6 |
| C-N | CC([NH])=O + CC(C)C1CCC[CH]O1 | 405.3 |
| C-H | CC(=O)NC1CCC[C](C(C)C)O1 + hydrogen atom, [H] | 400.8 |
| C-N | acetyl radical, C[C]=O + CC(C)C1CCCC([NH])O1 | 400.0 |
| C-H | CC(=O)N[C]1CCCC(C(C)C)O1 + hydrogen atom, [H] | 394.8 |
| C-C | C[CH]C1CCCC(NC(C)=O)O1 + methyl radical, [CH3] | 372.2 |
| C-C | methyl radical, [CH3] + CC(C)C1CCCC(N[C]=O)O1 | 369.8 |
| C-C | CC(=O)NC1CCC[CH]O1 + isopropyl radical, C[CH]C | 365.2 |

CN=C(CC=O)c1ccc(C)cc1

| bond | radicals formed | enthalpy of homolysis (kJ/mol) |
| --- | --- | --- |
| C-H | CN=C(CC=O)c1c[c]c(C)cc1 + hydrogen atom, [H] | 470.0 |
| C-H | CN=C(CC=O)c1[c]cc(C)cc1 + hydrogen atom, [H] | 463.5 |
| C-C | CN=C(CC=O)c1cc[c]cc1 + methyl radical, [CH3] | 433.8 |
| C-C | CN=[C]CC=O + Cc1cc[c]cc1 | 421.3 |
| C-H | CN=C(C[C]=O)c1ccc(C)cc1 + hydrogen atom, [H] | 372.7 |
| C-H | [CH2]c1ccc(C(CC=O)=NC)cc1 + hydrogen atom, [H] | 370.6 |
| C-H | CN=C([CH]C=O)c1ccc(C)cc1 + hydrogen atom, [H] | 357.6 |
| C-H | [CH2]N=C(CC=O)c1ccc(C)cc1 + hydrogen atom, [H] | 346.6 |
| C-C | CN=[C]c1ccc(C)cc1 + [CH2]C=O | 325.7 |
| C-N | methyl radical, [CH3] + Cc1ccc(C(=[N])CC=O)cc1 | 304.5 |
| C-C | [CH2]C(=NC)c1ccc(C)cc1 + formyl radical, [CH]=O | 302.7 |

C=Cc1ccc2ccc(NC(C)=O)cc2n1

| bond | radicals formed | enthalpy of homolysis (kJ/mol) |
| --- | --- | --- |
| C-H | C=Cc1ccc2ccc(NC(C)=O)[c]c2n1 + hydrogen atom, [H] | 483.0 |
| C-H | C=Cc1ccc2c[c]c(NC(C)=O)cc2n1 + hydrogen atom, [H] | 475.2 |
| C-H | C=Cc1ccc2[c]cc(NC(C)=O)cc2n1 + hydrogen atom, [H] | 472.2 |
| C-H | C=Cc1c[c]c2ccc(NC(C)=O)cc2n1 + hydrogen atom, [H] | 470.5 |
| C-H | C=Cc1[c]cc2ccc(NC(C)=O)cc2n1 + hydrogen atom, [H] | 469.7 |
| C-C | vinyl radical, [CH]=C + CC(=O)Nc1ccc2cc[c]nc2c1 | 465.5 |
| C-H | [CH]=Cc1ccc2ccc(NC(C)=O)cc2n1 + hydrogen atom, [H] | 463.0 |
| C-N | C=Cc1ccc2cc[c]cc2n1 + CC([NH])=O | 460.4 |
| C-H | C=[C]c1ccc2ccc(NC(C)=O)cc2n1 + hydrogen atom, [H] | 440.5 |
| C-H | [CH2]C(=O)Nc1ccc2ccc(C=C)nc2c1 + hydrogen atom, [H] | 409.7 |
| N-H | C=Cc1ccc2ccc([N]C(C)=O)cc2n1 + hydrogen atom, [H] | 402.2 |
| C-C | C=Cc1ccc2ccc(N[C]=O)cc2n1 + methyl radical, [CH3] | 368.3 |
| C-N | C=Cc1ccc2ccc([NH])cc2n1 + acetyl radical, C[C]=O | 344.9 |

C=CC(Cc1ccccc1)OC=CC#CC

| bond | radicals formed | enthalpy of homolysis (kJ/mol) |
| --- | --- | --- |
| C-C | [CH]=COC(C=C)Cc1ccccc1 + [C]#CC | 584.1 |
| C-C | [C]#CC=COC(C=C)Cc1ccccc1 + methyl radical, [CH3] | 491.4 |
| C-H | C=CC(Cc1cc[c]cc1)OC=CC#CC + hydrogen atom, [H] | 471.8 |
| C-H | C=CC(Cc1c[c]ccc1)OC=CC#CC + hydrogen atom, [H] | 470.5 |
| C-H | C=CC(Cc1[c]cccc1)OC=CC#CC + hydrogen atom, [H] | 469.8 |
| C-H | [CH]=CC(Cc1ccccc1)OC=CC#CC + hydrogen atom, [H] | 466.8 |
| C-H | C=CC(Cc1ccccc1)O[C]=CC#CC + hydrogen atom, [H] | 458.8 |
| C-H | C=[C]C(Cc1ccccc1)OC=CC#CC + hydrogen atom, [H] | 457.9 |
| C-C | [CH2]C(C=C)OC=CC#CC + phenyl radical, [c]1ccccc1 | 438.0 |
| C-O | C=CC([O])Cc1ccccc1 + [CH]=CC#CC | 432.9 |
| C-H | C=CC(Cc1ccccc1)OC=[C]C#CC + hydrogen atom, [H] | 424.3 |
| C-C | vinyl radical, [CH]=C + CC#CC=CO[CH]Cc1ccccc1 | 411.3 |
| C-H | C=CC([CH]c1ccccc1)OC=CC#CC + hydrogen atom, [H] | 374.5 |
| C-H | [CH2]C#CC=COC(C=C)Cc1ccccc1 + hydrogen atom, [H] | 367.7 |
| C-H | C=C[C](Cc1ccccc1)OC=CC#CC + hydrogen atom, [H] | 351.5 |
| C-C | C=C[CH]OC=CC#CC + benzyl radical, [CH2]c1ccccc1 | 259.1 |
| C-O | C=C[CH]Cc1ccccc1 + CC#CC=C[O] | 185.7 |

CC(C)(C)c1ccc2cc([N+](=O)[O-])oc2c1

| bond | radicals formed | enthalpy of homolysis (kJ/mol) |
| --- | --- | --- |
| C-H | CC(C)(C)c1ccc2[c]c([N+](=O)[O-])oc2c1 + hydrogen atom, [H] | 510.4 |
| C-H | CC(C)(C)c1[c]c2oc([N+](=O)[O-])cc2cc1 + hydrogen atom, [H] | 479.1 |
| C-H | CC(C)(C)c1c[c]c2cc([N+](=O)[O-])oc2c1 + hydrogen atom, [H] | 476.1 |
| C-H | CC(C)(C)c1[c]cc2cc([N+](=O)[O-])oc2c1 + hydrogen atom, [H] | 469.2 |
| C-H | [CH2]C(C)(C)c1ccc2cc([N+](=O)[O-])oc2c1 + hydrogen atom, [H] | 427.2 |
| C-C | tert-butyl radical, C[C](C)C + O=[N+]([O-])c1cc2cc[c]cc2o1 | 416.3 |
| C-N | CC(C)(C)c1ccc2c[c]oc2c1 + O=[N+][O-] | 314.4 |
| C-C | methyl radical, [CH3] + C[C](C)c1ccc2cc([N+](=O)[O-])oc2c1 | 312.7 |

CC(C)(C)CNS(=O)(=O)CCc1ccccc1

| bond | radicals formed | enthalpy of homolysis (kJ/mol) |
| --- | --- | --- |
| C-H | CC(C)(C)CNS(=O)(=O)CCc1cc[c]cc1 + hydrogen atom, [H] | 473.5 |
| C-H | CC(C)(C)CNS(=O)(=O)CCc1c[c]ccc1 + hydrogen atom, [H] | 472.2 |
| C-H | CC(C)(C)CNS(=O)(=O)CCc1[c]cccc1 + hydrogen atom, [H] | 470.5 |
| C-C | [CH2]CS(=O)(=O)NCC(C)(C)C + phenyl radical, [c]1ccccc1 | 441.2 |
| N-H | CC(C)(C)C[N]S(=O)(=O)CCc1ccccc1 + hydrogen atom, [H] | 428.8 |
| C-H | [CH2]C(C)(C)CNS(=O)(=O)CCc1ccccc1 + hydrogen atom, [H] | 427.3 |
| C-H | CC(C)(C)CNS(=O)(=O)[CH]Cc1ccccc1 + hydrogen atom, [H] | 418.8 |
| C-H | CC(C)(C)[CH]NS(=O)(=O)CCc1ccccc1 + hydrogen atom, [H] | 401.3 |
| C-N | [CH2]C(C)(C)C + [NH]S(=O)(=O)CCc1ccccc1 | 388.1 |
| C-H | CC(C)(C)CNS(=O)(=O)C[CH]c1ccccc1 + hydrogen atom, [H] | 374.7 |
| C-C | methyl radical, [CH3] + C[C](C)CNS(=O)(=O)CCc1ccccc1 | 370.9 |
| C-C | tert-butyl radical, C[C](C)C + [CH2]NS(=O)(=O)CCc1ccccc1 | 351.5 |
| C-C | [CH2]S(=O)(=O)NCC(C)(C)C + benzyl radical, [CH2]c1ccccc1 | 347.1 |
| C-S | CC(C)(C)CN[S](=O)=O + [CH2]Cc1ccccc1 | 326.7 |
| N-S | CC(C)(C)C[NH] + O=[S](=O)CCc1ccccc1 | 322.0 |

Nc1cccc(C(=O)NCS)c1

| bond | radicals formed | enthalpy of homolysis (kJ/mol) |
| --- | --- | --- |
| C-H | Nc1[c]ccc(C(=O)NCS)c1 + hydrogen atom, [H] | 474.6 |
| C-H | Nc1c[c]cc(C(=O)NCS)c1 + hydrogen atom, [H] | 471.7 |
| C-H | Nc1[c]c(C(=O)NCS)ccc1 + hydrogen atom, [H] | 470.3 |
| C-H | Nc1cc[c]c(C(=O)NCS)c1 + hydrogen atom, [H] | 469.2 |
| N-H | Nc1cccc(C(=O)[N]CS)c1 + hydrogen atom, [H] | 444.7 |
| C-N | amino radical, [NH2] + O=C(NCS)c1c[c]ccc1 | 439.3 |
| C-C | Nc1c[c]ccc1 + O=[C]NCS | 430.8 |
| C-N | Nc1cccc([C]=O)c1 + [NH]CS | 403.9 |
| C-H | Nc1cccc(C(=O)N[CH]S)c1 + hydrogen atom, [H] | 384.4 |
| N-H | [NH]c1cccc(C(=O)NCS)c1 + hydrogen atom, [H] | 384.2 |
| C-N | [NH]C(=O)c1cccc(N)c1 + [CH2]S | 374.0 |
| S-H | Nc1cccc(C(=O)NC[S])c1 + hydrogen atom, [H] | 370.5 |
| C-S | [CH2]NC(=O)c1cccc(N)c1 + sulfanyl radical, [SH] | 287.9 |